# Calculated bonds broken and formed (isolated molecules, 298.15 K, bond dissociation enthalpies in kcal/mol, ±0.5 kcal/mol)

CC#CC1CC1 + ClCl → CC#CC1(Cl)CC1 + Cl: ΔH -26.9 kcal/mol
  broken: C-H in CC#CC1CC1 99.0, Cl-Cl in ClCl 57.8
  formed: C-Cl in CC#CC1(Cl)CC1 80.7, H-Cl in Cl 103.0

O=[N+]([O-])c1nc(O)c[nH]1 + C → COc1c[nH]c([N+](=O)[O-])n1 + [H][H]: ΔH 23.3 kcal/mol
  broken: O-H in O=[N+]([O-])c1nc(O)c[nH]1 86.6, C-H in C 104.7
  formed: O-C in COc1c[nH]c([N+](=O)[O-])n1 63.9, H-H in [H][H] 104.1

c1ccc(CCSCC2CC2)cc1 + C → CCC1CC1 + SCCc1ccccc1: ΔH 2.3 kcal/mol
  broken: C-S in c1ccc(CCSCC2CC2)cc1 71.9, C-H in C 104.7
  formed: C-C in CCC1CC1 86.7, S-H in SCCc1ccccc1 87.6

COc1ccc(C2C=CCOO2)cc1 + ClCl → Cl + COc1ccc(C2C=CCOO2)c(Cl)c1: ΔH -28.6 kcal/mol
  broken: H-C in COc1ccc(C2C=CCOO2)cc1 113.0, Cl-Cl in ClCl 57.8
  formed: H-Cl in Cl 103.0, C-Cl in COc1ccc(C2C=CCOO2)c(Cl)c1 96.4